Bonds broken and formed (computed, isolated molecules, 298.15 K, bond dissociation enthalpies in kJ/mol, machine-learned potential, ±3 kJ/mol)

CS(=O)(=O)c1ccc2ccc(C#N)cc2n1 + water (O) -> CS(=O)(=O)O + N#Cc1ccc2cccnc2c1: ΔH -15.0 kJ/mol
  broken: S-C in CS(=O)(=O)c1ccc2ccc(C#N)cc2n1 313.3, O-H in water (O) 496.4
  formed: S-O in CS(=O)(=O)O 378.3, C-H in N#Cc1ccc2cccnc2c1 446.4